## Isomers (computed, gas phase, 298.15 K, ±0.012 eV)

### C7H11NO4

{"isomer": "CN(C)[C@@H]1C[C@H](C(=O)O)C(=O)O1", "delta_h_relative_to_the_lowest_isomer_listed_ev": 0.013}
{"isomer": "CN(C)[C@@H]1C[C@@H](C(=O)O)C(=O)O1", "delta_h_relative_to_the_lowest_isomer_listed_ev": 0.000}

### C13H20N8OS

{"isomer": "NN[C@@H]1CC[C@H](OCc2nn[nH]n2)[C@@H]1Sc1n[nH]c2c1CCC2", "delta_h_relative_to_the_lowest_isomer_listed_ev": 0.075}
{"isomer": "NN[C@@H]1CC[C@H](OCc2nn[nH]n2)[C@H]1Sc1n[nH]c2c1CCC2", "delta_h_relative_to_the_lowest_isomer_listed_ev": 0.035}
{"isomer": "NN[C@@H]1CC[C@@H](OCc2nn[nH]n2)[C@@H]1Sc1n[nH]c2c1CCC2", "delta_h_relative_to_the_lowest_isomer_listed_ev": 0.012}
{"isomer": "NN[C@@H]1CC[C@@H](OCc2nn[nH]n2)[C@H]1Sc1n[nH]c2c1CCC2", "delta_h_relative_to_the_lowest_isomer_listed_ev": 0.000}